Reaction enthalpies from bond strengths (computed, isolated molecules, 298.15 K, bond dissociation enthalpies in kJ/mol, from a machine-learned potential, ±2 kJ/mol)

CC(=O)CCC(C)CN + O (water) -> CC(=O)CCC(O)CN + C (methane)
Broken: C-C in CC(=O)CCC(C)CN 371.2, O-H in O (water) 496.4
Formed: C-O in CC(=O)CCC(O)CN 409.9, C-H in C (methane) 438.0
ΔH = 867.6 - 847.9 = 19.7 kJ/mol